Computed isomers (isolated molecules, 298.15 K)

**C10H12O2 (±0.2 kcal/mol)**

| isomer | ΔH relative to the lowest isomer listed (kcal/mol) |
| --- | --- |
| C=CO[C@H](C#CC)/C=C\C(C)=O | 1.7 |
| C=CO[C@H](C#CC)/C=C/C(C)=O | 0.0 |

**C6H8ClF (±0.18 kcal/mol)**

| isomer | ΔH relative to the lowest isomer listed (kcal/mol) |
| --- | --- |
| FC/C=C(\Cl)C1CC1 | 0.0 |
| FC/C=C(/Cl)C1CC1 | 1.4 |

**C11H19NO (±0.2 kcal/mol)**

| isomer | ΔH relative to the lowest isomer listed (kcal/mol) |
| --- | --- |
| C1C[C@H]2C[C@H]3CC[C@@H]3N[C@H]2CCO1 | 8.4 |
| C1C[C@H]2C[C@H]3CC[C@H]3N[C@H]2CCO1 | 0.3 |
| C1C[C@H]2C[C@H]3CC[C@@H]3N[C@@H]2CCO1 | 5.6 |
| C1C[C@H]2C[C@H]3CC[C@H]3N[C@@H]2CCO1 | 0.0 |

**C9H14O3S (±0.2 kcal/mol)**

| isomer | ΔH relative to the lowest isomer listed (kcal/mol) |
| --- | --- |
| C=C[C@H](OC(C)=O)S/C=C\CCO | 0.0 |
| C=C[C@H](OC(C)=O)S/C=C/CCO | 1.2 |

**C4H10N2O4S (±0.5 kcal/mol)**

| isomer | ΔH relative to the lowest isomer listed (kcal/mol) |
| --- | --- |
| CCCS(=O)(=O)NC[N+](=O)[O-] | 71.3 |
| COCS(=O)(=O)NCC(N)=O | 15.6 |
| NCCNS(=O)(=O)CC(=O)O | 3.2 |
| CC(=O)OCNS(=O)(=O)CN | 5.2 |
| NC(=O)CS(=O)(=O)NCCO | 0.0 |
| CS(=O)(=O)CNC(=O)[C@H](N)O | 1.6 |
| CC(=O)NCNS(=O)(=O)CO | 4.1 |
| CC(=O)OCS(=O)(=O)NCN | 10.5 |
| CS(=O)(=O)COC(=O)C(N)N | 14.7 |
| CS(=O)(=O)[C@H](N)C(=O)OCN | 7.8 |
| NC(=O)CNS(=O)(=O)CCO | 0.2 |
| CS(=O)(=O)[C@H](N)C(=O)NCO | 4.5 |

**C10H10F3NOS (±0.3 kcal/mol)**

| isomer | ΔH relative to the lowest isomer listed (kcal/mol) |
| --- | --- |
| C[S@](=O)/C=N\Cc1ccc(C(F)(F)F)cc1 | 1.5 |
| C[S@](=O)/C=N/Cc1ccc(C(F)(F)F)cc1 | 0.0 |

**C5H9NO3 (±0.4 kcal/mol)**

| isomer | ΔH relative to the lowest isomer listed (kcal/mol) |
| --- | --- |
| CCN(C(=O)O)[C@H]1CO1 | 36.3 |
| C=CN(CCO)C(=O)O | 23.9 |
| C=C(C)N(OC)C(=O)O | 64.8 |
| CC(=O)CN(C)C(=O)O | 9.7 |
| C=CCN(OC)C(=O)O | 68.5 |
| O=[N+]([O-])[C@H]1CCCOC1 | 90.7 |
| CON(C(=O)O)C1CC1 | 75.2 |
| C=C[C@H](O)C(=O)OCN | 33.7 |
| CC(C)N(C=O)C(=O)O | 0.0 |
| C=CN(COC)C(=O)O | 31.7 |
| O=C(O)N(O)C1CCC1 | 60.6 |
| C=CCN(CO)C(=O)O | 24.1 |

**C9H18BrNOS (±0.2 kcal/mol)**

| isomer | ΔH relative to the lowest isomer listed (kcal/mol) |
| --- | --- |
| OCCC[C@H]1C[C@H](S)NCC[C@H]1Br | 1.6 |
| OCCC[C@H]1C[C@@H](S)NCC[C@H]1Br | 0.0 |
| OCCC[C@H]1C[C@H](S)NCC[C@@H]1Br | 1.6 |
| OCCC[C@H]1C[C@@H](S)NCC[C@@H]1Br | 2.9 |